# Conformers (calculated, isolated molecules, atoms numbered as in the SMILES, hydrogens last, from a machine-learned potential, ±0.004 eV)

## COc1cc(C=O)cc([C@@H](C)[C@@H](C#N)Cc2nc(C#N)n[nH]2)c1

| conformer | shape | relative energy (eV) |
| --- | --- | --- |
| 1 | C1-O2-C3-C4 0°; C4-C5-C6-O7 -158°; C8-C9-C10-C11 148°; C9-C10-C12-C13 -69°; C10-C12-C15-C16 63°; hydrogen bond N22-H···O7 2.14 Å | 0.000 |
| 2 | C1-O2-C3-C4 7°; C4-C5-C6-O7 177°; C8-C9-C10-C11 121°; C9-C10-C12-C13 -78°; C10-C12-C15-C16 -73° | 0.002 |
| 3 | C1-O2-C3-C4 3°; C4-C5-C6-O7 0°; C8-C9-C10-C11 -55°; C9-C10-C12-C13 -73°; C10-C12-C15-C16 59° | 0.046 |
| 4 | C1-O2-C3-C4 180°; C4-C5-C6-O7 -3°; C8-C9-C10-C11 123°; C9-C10-C12-C13 -75°; C10-C12-C15-C16 57° | 0.063 |
| 5 | C1-O2-C3-C4 -1°; C4-C5-C6-O7 -2°; C8-C9-C10-C11 125°; C9-C10-C12-C13 -77°; C10-C12-C15-C16 55° | 0.068 |

## CC[C@@H](c1cc(C(=O)[C@H](F)N(C)C)c(O)s1)C(C)(C)C

| conformer | shape | relative energy (eV) |
| --- | --- | --- |
| 1 | C1-C2-C3-C4 62°; C2-C3-C4-C5 -124°; C5-C6-C7-O8 180°; C6-C7-C9-F10 -173°; C7-C9-N11-C12 58°; hydrogen bond O15-H···O8 1.73 Å | 0.000 |
| 2 | C1-C2-C3-C4 66°; C2-C3-C4-C5 50°; C5-C6-C7-O8 -180°; C6-C7-C9-F10 -173°; C7-C9-N11-C12 58°; hydrogen bond O15-H···O8 1.73 Å | 0.009 |
| 3 | C1-C2-C3-C4 67°; C2-C3-C4-C5 49°; C5-C6-C7-O8 -8°; C6-C7-C9-F10 -174°; C7-C9-N11-C12 57°; hydrogen bond O15-H···N11 1.68 Å | 0.050 |
| 4 | C1-C2-C3-C4 61°; C2-C3-C4-C5 -124°; C5-C6-C7-O8 178°; C6-C7-C9-F10 -50°; C7-C9-N11-C12 64°; hydrogen bond O15-H···O8 1.72 Å | 0.054 |
| 5 | C1-C2-C3-C4 64°; C2-C3-C4-C5 49°; C5-C6-C7-O8 -179°; C6-C7-C9-F10 27°; C7-C9-N11-C12 -80°; hydrogen bond O15-H···O8 1.69 Å | 0.094 |

## Clc1cnc(/N=N/C2CCCCC2)nc1

| conformer | shape | relative energy (eV) |
| --- | --- | --- |
| 1 | N4-C5-N6-N7 129°; N6-N7-C8-C9 120°; N7 on C8 equatorial | 0.000 |
| 2 | N4-C5-N6-N7 91°; N6-N7-C8-C9 -6°; N7 on C8 equatorial | 0.061 |
| 3 | N4-C5-N6-N7 -56°; N6-N7-C8-C9 -131° | 0.246 |
| 4 | N4-C5-N6-N7 -122°; N6-N7-C8-C9 130° | 0.266 |
| 5 | N4-C5-N6-N7 -123°; N6-N7-C8-C9 135° | 0.313 |